**Enthalpies of homolysis (calculated, gas phase, 298.15 K, from a machine-learned potential, ±1.8 kJ/mol)**

O=[N+]([O-])c1ccc(C2CCCO2)cc1:

{"bond": "C-N", "radicals_formed": "O=[N+][O-] + [c]1ccc(C2CCCO2)cc1", "enthalpy_of_homolysis_kj_per_mol": 311.5}
{"bond": "C-H", "radicals_formed": "O=[N+]([O-])c1ccc([C]2CCCO2)cc1 + [H]", "enthalpy_of_homolysis_kj_per_mol": 325.9}
{"bond": "C-H", "radicals_formed": "O=[N+]([O-])c1ccc(C2CC[CH]O2)cc1 + [H]", "enthalpy_of_homolysis_kj_per_mol": 392.9}
{"bond": "C-H", "radicals_formed": "O=[N+]([O-])c1ccc(C2[CH]CCO2)cc1 + [H]", "enthalpy_of_homolysis_kj_per_mol": 412.7}
{"bond": "C-H", "radicals_formed": "O=[N+]([O-])c1ccc(C2C[CH]CO2)cc1 + [H]", "enthalpy_of_homolysis_kj_per_mol": 413.5}
{"bond": "C-C", "radicals_formed": "O=[N+]([O-])c1cc[c]cc1 + [CH]1CCCO1", "enthalpy_of_homolysis_kj_per_mol": 415.5}
{"bond": "C-H", "radicals_formed": "O=[N+]([O-])c1c[c]c(C2CCCO2)cc1 + [H]", "enthalpy_of_homolysis_kj_per_mol": 472.7}
{"bond": "C-H", "radicals_formed": "O=[N+]([O-])c1[c]cc(C2CCCO2)cc1 + [H]", "enthalpy_of_homolysis_kj_per_mol": 482.0}

OC1CCCO1:

{"bond": "C-H", "radicals_formed": "OC1CC[CH]O1 + [H]", "enthalpy_of_homolysis_kj_per_mol": 396.5}
{"bond": "C-H", "radicals_formed": "O[C]1CCCO1 + [H]", "enthalpy_of_homolysis_kj_per_mol": 402.2}
{"bond": "C-H", "radicals_formed": "OC1C[CH]CO1 + [H]", "enthalpy_of_homolysis_kj_per_mol": 411.5}
{"bond": "C-O", "radicals_formed": "[OH] + [CH]1CCCO1", "enthalpy_of_homolysis_kj_per_mol": 413.4}
{"bond": "C-H", "radicals_formed": "OC1[CH]CCO1 + [H]", "enthalpy_of_homolysis_kj_per_mol": 418.0}
{"bond": "O-H", "radicals_formed": "[O]C1CCCO1 + [H]", "enthalpy_of_homolysis_kj_per_mol": 443.8}

SC1CCCO1:

{"bond": "C-S", "radicals_formed": "[SH] + [CH]1CCCO1", "enthalpy_of_homolysis_kj_per_mol": 298.4}
{"bond": "S-H", "radicals_formed": "[S]C1CCCO1 + [H]", "enthalpy_of_homolysis_kj_per_mol": 367.3}
{"bond": "C-H", "radicals_formed": "S[C]1CCCO1 + [H]", "enthalpy_of_homolysis_kj_per_mol": 385.5}
{"bond": "C-H", "radicals_formed": "SC1CC[CH]O1 + [H]", "enthalpy_of_homolysis_kj_per_mol": 396.1}
{"bond": "C-H", "radicals_formed": "SC1[CH]CCO1 + [H]", "enthalpy_of_homolysis_kj_per_mol": 407.4}
{"bond": "C-H", "radicals_formed": "SC1C[CH]CO1 + [H]", "enthalpy_of_homolysis_kj_per_mol": 410.2}